Distorted molecules: calculated positions (Å), displacements from the relaxed shape (Å), forces (eV/Å, ±0.009) and work on the way back, half of force times distance (eV); atoms in the order of the SMILES, hydrogens last

C#CC/C=C/C=C/C(=O)O

atom,x (Å),y (Å),z (Å),dx (Å),dy (Å),dz (Å),Fx (eV/Å),Fy (eV/Å),Fz (eV/Å),work (eV)
C1,2.617,-2.233,1.909,0.064,-0.085,-0.082,-0.578,-0.749,1.247,0.038
C2,2.839,-1.335,1.108,0.127,-0.048,-0.056,-1.370,-1.015,1.973,0.118
C3,2.811,-0.184,0.259,-0.084,0.057,0.097,1.953,-1.070,-5.077,0.359
C4,1.525,0.347,-0.420,-0.091,0.004,-0.053,7.839,-2.100,2.895,0.438
C5,0.408,0.009,-0.066,0.025,0.024,-0.074,-10.535,-4.734,3.964,0.335
C6,-0.846,0.587,-0.601,-0.045,-0.012,-0.044,-0.934,-1.441,1.828,0.011
C7,-2.146,0.330,-0.173,-0.093,0.059,0.033,7.522,-2.189,1.839,0.384
C8,-3.165,0.973,-0.748,0.030,0.023,0.091,-6.580,2.317,-3.267,0.221
O9,-3.246,1.820,-1.630,-0.115,0.015,0.058,1.446,-0.053,0.585,0.067
O10,-4.372,0.471,-0.326,0.000,-0.030,0.027,-2.139,1.948,-0.872,0.041
H11,2.322,-2.984,2.749,-0.102,-0.077,0.027,0.989,1.808,-2.307,0.151
H12,3.503,-0.566,-0.740,0.029,0.076,-0.067,-1.640,1.019,2.312,0.063
H13,3.414,0.645,0.559,-0.089,0.085,-0.029,0.246,0.470,0.734,0.002
H14,1.763,0.983,-1.114,0.026,-0.137,0.001,0.846,3.792,-3.816,0.251
H15,0.158,-0.898,0.709,-0.093,-0.110,-0.046,1.177,2.374,-1.617,0.148
H16,-0.658,1.288,-1.339,0.012,-0.080,-0.030,-0.197,1.435,-1.533,0.036
H17,-2.253,-0.400,0.634,0.012,0.085,0.098,-0.417,0.366,-0.421,0.008
H18,-5.074,1.104,-0.816,-0.016,0.108,0.001,2.372,-2.179,1.533,0.136

Sum of the work: 2.803 eV. Energy above the relaxed shape: 2.809 eV

C[C@H]1CCC=C1CCO

atom,x (Å),y (Å),z (Å),dx (Å),dy (Å),dz (Å),Fx (eV/Å),Fy (eV/Å),Fz (eV/Å),work (eV)
C1,-1.631,0.967,1.183,0.007,0.003,-0.014,-0.236,-1.677,0.837,0.009
C2,-0.925,-0.174,0.384,0.047,-0.032,0.004,-1.733,2.120,-0.744,0.076
C3,-1.718,-0.422,-0.959,-0.030,-0.024,0.001,2.532,1.512,0.358,0.056
C4,-0.935,0.473,-1.993,0.005,0.004,-0.004,-0.463,-1.131,0.834,0.005
C5,0.396,0.623,-1.362,-0.022,0.005,-0.003,1.623,0.343,-0.369,0.016
C6,0.435,0.302,-0.071,0.020,0.027,-0.006,-0.682,-0.808,0.326,0.019
C7,1.598,0.305,0.854,0.014,0.015,-0.012,-0.830,-0.135,1.819,0.018
C8,2.105,-1.122,1.107,-0.001,0.003,0.005,-0.292,-0.232,-0.342,0.001
O9,2.565,-1.723,-0.100,-0.005,-0.002,-0.006,-0.943,0.160,-0.953,-0.005
H10,-1.714,1.841,0.601,0.021,-0.029,0.003,-0.040,1.095,-0.760,0.017
H11,-2.649,0.677,1.519,-0.016,0.017,-0.002,0.542,0.002,-0.347,0.004
H12,-1.083,1.195,2.090,-0.027,-0.017,0.006,0.204,0.164,0.122,0.004
H13,-0.931,-1.026,1.003,0.010,0.026,0.018,0.270,-1.176,0.635,0.008
H14,-2.748,-0.183,-0.921,0.006,-0.004,-0.010,-1.000,0.053,0.195,0.004
H15,-1.533,-1.421,-1.222,0.042,0.026,0.012,-0.176,-1.458,-0.487,0.026
H16,-1.411,1.412,-2.102,0.000,-0.036,0.015,-0.516,1.165,-0.117,0.022
H17,-0.899,0.038,-2.971,0.007,0.032,0.004,0.044,-0.364,-0.552,0.007
H18,1.305,0.968,-1.882,0.026,-0.050,-0.002,-0.652,0.007,0.123,0.009
H19,1.279,0.732,1.880,-0.018,0.011,0.052,0.545,-0.431,-1.535,0.047
H20,2.385,0.891,0.436,-0.005,-0.005,-0.016,0.667,0.495,-0.106,0.002
H21,1.308,-1.731,1.593,-0.015,0.008,0.032,0.424,0.303,-0.355,0.008
H22,2.979,-1.132,1.758,0.024,-0.029,-0.024,-0.134,0.164,0.075,0.005
H23,1.917,-1.539,-0.835,0.005,0.001,-0.063,0.847,-0.169,1.341,0.040

Sum of the work: 0.398 eV. Energy above the relaxed shape: 0.401 eV

C=C/C=C/C(=C)c1ccc(Cl)cc1

atom,x (Å),y (Å),z (Å),dx (Å),dy (Å),dz (Å),Fx (eV/Å),Fy (eV/Å),Fz (eV/Å),work (eV)
C1,-1.023,-1.856,-3.651,-0.119,-0.033,-0.124,-0.214,-0.422,-2.182,-0.155
C2,-0.583,-0.631,-3.271,-0.067,-0.047,-0.071,0.241,0.403,-0.650,-0.006
C3,-0.284,-0.140,-1.928,-0.036,0.026,-0.089,-2.035,-3.109,2.299,0.106
C4,0.030,1.076,-1.519,-0.118,-0.003,-0.006,2.446,2.035,0.505,0.149
C5,0.407,1.509,-0.137,-0.017,-0.028,0.020,1.697,6.139,-2.794,0.128
C6,0.923,2.917,0.124,0.113,0.117,0.043,-3.049,-15.163,-13.382,1.347
C7,0.278,0.611,0.925,0.011,0.042,-0.037,-9.907,5.937,-3.402,-0.133
C8,1.115,-0.065,1.446,-0.228,0.154,0.073,17.384,-8.260,0.631,2.595
C9,1.179,-1.082,2.307,-0.024,0.046,-0.108,-0.696,-3.719,7.628,0.489
C10,-0.019,-1.135,3.175,0.008,0.114,0.130,3.423,-0.598,-3.430,0.243
Cl11,-0.304,-2.196,4.443,-0.094,0.183,0.098,0.135,-0.438,0.697,0.012
C12,-1.001,-0.435,2.579,0.114,0.046,-0.073,-6.288,-0.522,3.241,0.489
C13,-0.956,0.386,1.499,0.004,-0.038,-0.108,1.672,-1.141,1.415,0.051
H14,-1.201,-2.154,-4.821,-0.106,-0.052,-0.269,0.504,1.036,3.187,0.482
H15,-1.226,-2.656,-2.938,-0.189,-0.073,-0.169,0.094,0.278,-0.129,0.008
H16,-0.408,0.121,-4.049,-0.020,-0.040,-0.072,-0.064,-0.322,0.124,-0.003
H17,-0.540,-0.808,-1.018,-0.161,0.099,0.040,0.451,0.449,-1.774,0.050
H18,0.393,1.779,-2.253,0.117,-0.037,0.048,-0.428,0.450,-0.343,0.042
H19,0.893,3.057,0.934,-0.121,-0.086,-0.151,0.159,4.392,19.691,1.685
H20,1.004,3.452,-0.616,0.079,-0.055,0.114,0.940,5.809,-7.062,0.525
H21,2.381,-0.249,0.875,0.083,-0.133,-0.001,-3.524,1.483,1.080,0.245
H22,2.086,-1.809,2.811,0.050,-0.074,0.073,-2.151,2.496,-2.320,0.231
H23,-2.074,-0.593,3.145,-0.012,-0.004,-0.012,2.492,0.701,-1.616,0.007
H24,-1.792,0.890,1.331,0.008,-0.135,0.041,-3.283,2.086,-1.417,0.183

Sum of the work: 8.771 eV. Energy above the relaxed shape: 8.860 eV